Conformers (calculated, isolated molecules, atoms numbered as in the SMILES, hydrogens last, machine-learned potential, ±0.004 eV)

N#Cc1ccc(S(=O)(=O)[C@@H]2CC[C@@H]3CCCC[C@H]3C2)cc1C(F)F

conformer: shape | relative energy (eV)
1: C5-C6-S7-O8 26°; C6-S7-C10-C11 -64°; C20-C21-C22-F23 -94°; S7 on C10 axial; C14 on C13 equatorial; C17 on C18 equatorial; C12 on C13 equatorial; C19 on C18 equatorial | 0.000
2: C5-C6-S7-O8 15°; C6-S7-C10-C11 -173°; C20-C21-C22-F23 -30°; S7 on C10 axial; C14 on C13 equatorial; C17 on C18 equatorial; C12 on C13 equatorial; C19 on C18 equatorial | 0.008
3: C5-C6-S7-O8 -163°; C6-S7-C10-C11 -174°; C20-C21-C22-F23 117°; S7 on C10 axial; C14 on C13 equatorial; C17 on C18 equatorial; C12 on C13 equatorial; C19 on C18 equatorial | 0.059
4: C5-C6-S7-O8 33°; C6-S7-C10-C11 -62°; C20-C21-C22-F23 124°; S7 on C10 axial; C14 on C13 equatorial; C17 on C18 equatorial; C12 on C13 equatorial; C19 on C18 equatorial | 0.060
5: C5-C6-S7-O8 19°; C6-S7-C10-C11 -172°; C20-C21-C22-F23 123°; S7 on C10 axial; C14 on C13 equatorial; C17 on C18 equatorial; C12 on C13 equatorial; C19 on C18 equatorial | 0.063

N#Cc1ccc(S(=O)(=O)[C@@H]2CC[C@H]3CCCC[C@@H]3C2)cc1C(F)F

1: C5-C6-S7-O8 -22°; C6-S7-C10-C11 64°; C20-C21-C22-F23 92°; S7 on C10 equatorial; C14 on C13 equatorial; C17 on C18 equatorial; C12 on C13 equatorial; C19 on C18 equatorial | 0.000
2: C5-C6-S7-O8 -159°; C6-S7-C10-C11 -176°; C20-C21-C22-F23 -25°; S7 on C10 equatorial; C14 on C13 equatorial; C17 on C18 equatorial; C12 on C13 equatorial; C19 on C18 equatorial | 0.005
3: C5-C6-S7-O8 22°; C6-S7-C10-C11 65°; C20-C21-C22-F23 -37°; S7 on C10 equatorial; C14 on C13 equatorial; C17 on C18 equatorial; C12 on C13 equatorial; C19 on C18 equatorial | 0.008
4: C5-C6-S7-O8 160°; C6-S7-C10-C11 -61°; C20-C21-C22-F23 23°; S7 on C10 equatorial; C14 on C13 equatorial; C17 on C18 equatorial; C12 on C13 equatorial; C19 on C18 equatorial | 0.009
5: C5-C6-S7-O8 13°; C6-S7-C10-C11 -176°; C20-C21-C22-F23 92°; S7 on C10 equatorial; C14 on C13 equatorial; C17 on C18 equatorial; C12 on C13 equatorial; C19 on C18 equatorial | 0.013

N#Cc1ccc(S(=O)(=O)Nc2ccc(S)n2/C=N/O)cc1CCO

1: C5-C6-S7-O8 -159°; C6-S7-N10-C11 83°; S7-N10-C11-C12 73°; C13-C14-S15-H30 28°; C14-N16-C17-N18 -35°; hydrogen bond O19-H···O24 1.85 Å | 0.000
2: C5-C6-S7-O8 -20°; C6-S7-N10-C11 59°; S7-N10-C11-C12 75°; C13-C14-S15-H30 98°; C14-N16-C17-N18 160°; hydrogen bond N10-H···N18 2.16 Å | 0.092
3: C5-C6-S7-O8 157°; C6-S7-N10-C11 51°; S7-N10-C11-C12 71°; C13-C14-S15-H30 98°; C14-N16-C17-N18 161°; hydrogen bond N10-H···N18 2.10 Å | 0.094
4: C5-C6-S7-O8 25°; C6-S7-N10-C11 52°; S7-N10-C11-C12 72°; C13-C14-S15-H30 98°; C14-N16-C17-N18 161°; hydrogen bond N10-H···N18 2.12 Å | 0.097
5: C5-C6-S7-O8 -27°; C6-S7-N10-C11 85°; S7-N10-C11-C12 79°; C13-C14-S15-H30 143°; C14-N16-C17-N18 7° | 0.102